Calculated vibrations of Cc1cnc(C(N)=O)c2cc(C(C)(C)C)nnc12, C13H16N4O (isolated molecules, harmonic)

Vibrational wavenumbers, cm⁻¹: 31, 36, 61, 92, 123, 138, 152, 197, 213, 239, 252, 272, 283, 296, 309, 323, 339, 344, 356, 379, 380, 454, 460, 514, 525, 565, 576, 578, 598, 649, 673, 715, 723, 742, 799, 834, 842, 911, 925, 950, 959, 963, 966, 1006, 1046, 1050, 1054, 1065, 1072, 1099, 1130, 1160, 1233, 1247, 1256, 1292, 1302, 1319, 1364, 1383, 1394, 1402, 1409, 1423, 1428, 1461, 1476, 1481, 1484, 1497, 1498, 1502, 1508, 1513, 1531, 1592, 1599, 1606, 1644, 1754, 3030, 3031, 3035, 3053, 3103, 3106, 3110, 3113, 3126, 3130, 3132, 3139, 3182, 3262, 3598, 3748
Zero-point energy: 174.3 kcal/mol
Entropy at 298.15 K (vibrations below 60 cm^-1 counted as 60): 545.2 J/(mol K)
Rotational constants (GHz): 0.601, 0.329, 0.223